Calculated bonds broken and formed (gas phase, 298.15 K, bond dissociation enthalpies in kJ/mol, from a machine-learned potential, ±2 kJ/mol)

CC(=O)NC1C2CC21 + hydrogen chloride (Cl) -> CC(=O)NC1C2C(Cl)C12 + hydrogen ([H][H]): ΔH 65.5 kJ/mol
  broken: C-H in CC(=O)NC1C2CC21 425.9, Cl-H in hydrogen chloride (Cl) 431.1
  formed: C-Cl in CC(=O)NC1C2C(Cl)C12 356.1, H-H in hydrogen ([H][H]) 435.4

CC(=O)OC=O + water (O) -> O=COC(=O)CO + hydrogen ([H][H]): ΔH 98.6 kJ/mol
  broken: C-H in CC(=O)OC=O 411.5, O-H in water (O) 496.4
  formed: C-O in O=COC(=O)CO 373.9, H-H in hydrogen ([H][H]) 435.4

NCC1CC(CO)CO1 + chloromethane (CCl) -> CC1COC(CN)C1 + OCCl: ΔH -1.3 kJ/mol
  broken: C-C in NCC1CC(CO)CO1 366.2, C-Cl in chloromethane (CCl) 349.7
  formed: C-C in CC1COC(CN)C1 369.1, C-Cl in OCCl 348.1

COC(O)CC1CO1 + ammonia (N) -> COC(N)(O)CC1CO1 + hydrogen ([H][H]): ΔH 36.3 kJ/mol
  broken: C-H in COC(O)CC1CO1 404.1, N-H in ammonia (N) 448.6
  formed: C-N in COC(N)(O)CC1CO1 381.0, H-H in hydrogen ([H][H]) 435.4

Cc1ccc(Cl)nc1 + chloromethane (CCl) -> Cc1ccc(Cl)nc1C + hydrogen chloride (Cl): ΔH -51.7 kJ/mol
  broken: C-H in Cc1ccc(Cl)nc1 451.6, C-Cl in chloromethane (CCl) 349.7
  formed: C-C in Cc1ccc(Cl)nc1C 421.9, H-Cl in hydrogen chloride (Cl) 431.1